Conformers of CP(C)c1cccc(/C=C/C2CCC2)c1, calculated (gas phase, atoms numbered as in the SMILES, hydrogens last, machine-learned potential, ±0.4 kJ/mol)

conformer  shape                                                      energy above the lowest (kJ/mol)
1          C1-P2-C4-C5 51°; C7-C8-C9-C10 -14°; C9-C10-C11-C12 128°    0.0
2          C1-P2-C4-C5 127°; C7-C8-C9-C10 170°; C9-C10-C11-C12 -127°  0.0
3          C1-P2-C4-C5 170°; C7-C8-C9-C10 8°; C9-C10-C11-C12 129°     0.7
4          C1-P2-C4-C5 127°; C7-C8-C9-C10 171°; C9-C10-C11-C12 133°   4.4